Reaction energies (calculated, gas phase, 298.15 K, ±0.02 eV):

| reaction | type | reaction enthalpy (eV) |
| --- | --- | --- |
| OC1=CC1CF + hydrogen bromide, Br -> OC1(Br)CC1CF | addition of hydrogen bromide to the C=C bond | -1.682 |
| OC1=CC1c1ccccc1 + hydrogen, [H][H] -> OC1CC1c1ccccc1 | hydrogenation of the C=C bond | -2.151 |